**Geometry (calculated, isolated molecules, Å, at the energy minimum)**

38
C14H20N2OS
H -2.1426 3.4168 0.0715
C -0.5692 0.4638 0.1355
H 3.2254 -1.7282 -3.7559
N 3.9320 -2.6697 -1.9723
C -2.4893 -0.6632 1.2336
C 1.9570 -2.8978 -1.0714
C -0.1364 2.8961 -0.5779
H -0.1206 3.5215 -1.4732
C 3.2849 -3.1439 -0.8558
H 0.0696 2.6962 2.0235
H 0.4502 1.1357 -1.6352
C 2.9858 -2.1614 -2.8008
O 0.6064 -1.6350 1.6387
H -0.9000 4.5673 0.4978
C -0.9883 2.8970 1.8375
H 1.1012 -3.8761 0.6198
H -1.2813 1.4066 -1.6466
H 0.2518 0.5743 0.8491
H -1.2871 3.6386 2.5801
N 1.7827 -2.2785 -2.2926
C -1.9055 0.6978 0.8729
C -0.5240 -0.9883 -0.3706
H -2.8132 1.8876 2.3936
C -1.1139 3.4988 0.4341
H 0.8661 2.9578 -0.1432
H -1.3529 1.0686 2.9133
H -0.2117 -1.0745 -1.4106
C -1.8001 1.6198 2.0824
H 3.8075 -3.6001 -0.0357
H 4.9186 -2.7047 -2.1476
S -2.2116 -1.6796 -0.2340
C 0.8030 -3.1872 -0.1669
H -2.5904 1.1469 0.1479
H -1.9718 -1.1020 2.0877
H -3.5578 -0.6262 1.4389
C -0.3899 1.4541 -1.0130
H -0.0102 -3.6269 -0.7439
C 0.3259 -1.9020 0.4892
SMILES: O=C(Cc1c[nH]cn1)[C@H]1SC[C@H]2CCCCC[C@@H]21

38
C14H20N2OS
H 1.1224 2.3502 -2.5574
H 1.5147 5.2132 0.0530
H -0.5054 -1.6665 2.6449
O 2.4708 1.2638 0.1000
C 0.4089 3.5626 -0.9681
C 1.4266 2.6367 -1.5512
C 0.6167 4.7044 -0.2443
S 0.9903 -0.6172 -2.3040
H -2.1952 -1.2183 2.5935
N -0.6368 5.1641 0.0835
H -1.3501 0.3738 1.1502
H -1.7730 -0.8719 0.0034
C 0.9654 -1.9889 -0.0349
N -0.9443 3.3140 -1.0823
C -1.5353 4.2944 -0.4427
H -1.0633 -4.7498 0.5010
H -0.8486 5.9957 0.6024
H 2.4005 3.1189 -1.5909
C -0.6569 -3.7875 0.8194
H -0.4726 0.8458 -1.0954
C 1.5508 1.3983 -0.6790
C -1.1022 -0.6431 0.8372
H -0.8061 -2.7172 -1.0605
H 0.5159 -3.8529 -0.9612
C -0.0305 -3.0968 -0.3918
H 2.8112 -1.1794 -0.8556
H -2.6174 -2.9196 0.8366
H 0.9625 -0.2002 1.1422
H 1.5620 -2.3478 0.8093
C 1.9185 -1.7040 -1.1959
H -2.5979 4.4254 -0.3360
C 0.4668 0.3522 -0.8481
C -1.7656 -3.0114 1.5176
H -2.1149 -3.5957 2.3718
H 2.2115 -2.6009 -1.7384
C 0.3429 -0.6173 0.3457
C -1.3784 -1.6135 1.9867
H 0.1360 -4.0137 1.5395
SMILES: O=C(Cc1c[nH]cn1)[C@H]1SC[C@@H]2CCCCC[C@@H]21

20
C7H7N5O
O 0.3752 1.3806 -0.9534
H -0.8072 -1.2741 0.2679
C 0.2531 0.1930 -0.8367
N 0.6586 -1.2508 -4.0696
H 0.8883 -1.1590 0.6524
N 0.2870 -1.9850 -1.9561
H 1.5165 0.6620 2.7819
C 0.5968 -0.2185 -3.2669
C -0.0016 -0.5631 0.4435
N -1.6062 0.8567 1.7065
H -0.0373 2.1604 4.1314
H 0.4527 -3.3292 -3.5456
N -0.3186 1.6456 3.3183
H 0.6987 0.8198 -3.5255
H -2.3793 2.1930 3.1691
C 0.4780 0.8231 2.5591
C -0.3345 0.3468 1.5694
C -1.5576 1.6302 2.7626
C 0.4637 -2.3050 -3.2175
N 0.3737 -0.6264 -1.9909
SMILES: O=C(Cc1c[nH]cn1)n1cncn1

40
C13H20N4OS2
C 0.3894 -2.4543 0.2922
H -0.9398 -1.2765 -0.8883
N 2.6911 2.7985 -3.9676
C -0.0389 1.2151 -0.8388
H -2.3514 -1.3758 0.9288
C 2.8083 4.1988 -2.2426
N -1.0695 -1.1132 2.5195
C -1.4411 -0.8144 1.1412
O 0.9555 2.6843 0.7715
H -1.8041 -5.1198 0.9008
H 0.9580 0.3402 0.8441
H -0.7756 -3.7740 -0.9445
H 1.4447 -0.3099 -0.7067
H 4.3789 3.8737 -3.6454
H 0.4825 4.6304 -0.7642
H 0.8202 -2.4590 1.2962
C -1.7999 0.6807 1.1062
H -0.0802 -1.0163 2.6933
C 0.4307 3.7006 -1.3250
H -0.5037 3.6633 -1.8831
N 1.5523 2.7398 -3.3395
H 3.2499 4.9211 -1.5821
C 0.5787 0.0103 -0.1256
C 1.5792 3.5901 -2.2720
S -1.0158 -3.9431 2.7910
H -1.4971 -2.1760 4.2386
C -1.6393 -2.2591 3.1618
H -1.0724 1.2517 1.6839
N 3.4531 3.6792 -3.3088
C -0.3615 -3.7617 0.0685
H 0.3671 -4.5734 0.1167
H 1.2356 -2.4533 -0.3984
H -2.7109 -2.2652 2.9640
H 0.0908 1.1535 -1.9191
C -1.4851 -4.0887 1.0483
C 0.4978 2.5425 -0.3416
S -1.8469 1.3420 -0.5694
C -0.3899 -1.1628 0.0511
H -2.7774 0.8444 1.5553
H -2.3635 -3.4638 0.8899
SMILES: O=C(Cc1c[nH]nn1)[C@H]1C[C@H]2CCCSCN[C@H]2CS1

40
C13H20N4OS2
C 1.9348 -0.1433 -0.5194
C 4.1065 0.3947 -1.5851
N -5.5675 -0.9379 4.1166
H 0.9214 1.9620 -4.1310
C -2.3468 -1.5890 2.6114
H -0.3695 1.7583 -2.3106
H 4.7256 0.0737 -2.4214
N 2.9687 -0.4810 -1.4982
C 0.6634 1.5341 -2.0383
N -5.5586 -2.2735 4.0288
O -2.5274 0.6241 1.7141
C -3.7013 -1.4805 3.2180
H -1.4202 0.7568 -0.6514
H -6.3712 -0.4777 4.5043
H 2.7518 -1.6190 0.8099
H -2.2707 -2.5325 2.0700
C -0.4974 0.4880 -0.1325
C 0.6060 0.2625 -1.1736
H -1.0373 -1.5835 0.1651
H -1.5770 -1.6423 3.3880
H 4.7057 0.3234 -0.6767
C -4.4351 -0.3934 3.6219
H 3.4797 1.9188 -4.1044
H 1.6455 0.4666 -3.6555
C 2.8402 2.2394 -3.2811
H 1.0007 2.3627 -1.4110
H 1.4515 -2.2233 -0.2114
H 0.3002 -0.5743 -1.8195
H 2.5714 -0.6426 -2.4082
C -1.9590 -0.4438 1.7004
C -0.7869 -0.6996 0.7632
C 1.4958 1.4958 -3.3276
H 2.2869 0.6958 0.0872
H -4.2526 0.6621 3.5806
C 1.7827 -1.3681 0.3818
N -4.4248 -2.6068 3.4841
H -0.2359 1.3419 0.4961
S 3.7798 2.1823 -1.7403
H 2.6613 3.3068 -3.4150
S 0.6594 -1.1379 1.7707
SMILES: O=C(Cc1c[nH]nn1)[C@H]1C[C@H]2CCCSCN[C@@H]2CS1

40
C13H20N4OS2
C -3.2860 0.1449 -0.0149
H -2.0109 1.1315 -1.4666
N 3.6863 4.1205 1.1891
H -0.8093 0.9474 1.1866
H 5.1144 2.7453 -1.3756
H -1.4587 -1.5577 1.1669
H -5.0645 -0.0441 -1.2339
H -2.9438 -0.2859 0.9260
H 1.1055 -2.3018 -0.2771
H -2.4593 -0.5020 -1.8872
H -3.1726 -2.8468 0.8506
H 0.3924 -3.1836 1.0801
C -4.5442 -0.6019 -0.4536
C 4.5753 2.9270 -0.4649
N -1.6041 -2.7556 -0.5047
S 1.2747 -1.1438 1.8315
C -2.9878 -3.0352 -0.2063
H -3.5813 1.1680 0.2252
H -0.1583 -0.5392 -1.3828
C 0.4753 -2.2058 0.6093
S -4.2911 -2.2332 -1.2100
C -0.9162 -1.7007 0.2293
N 4.3935 4.1602 0.0541
H -3.1886 -4.0904 -0.3913
H 1.5119 1.1762 1.6279
H 3.8694 0.2069 1.3846
C 2.3369 0.3230 -0.1273
C -0.1563 0.7223 0.3388
C -0.8089 -0.3657 -0.5224
H -1.4478 -2.6941 -1.5011
C 3.7404 0.6194 0.3854
H -0.0816 1.6345 -0.2597
N 3.4070 2.8696 1.4166
H -5.2292 -0.7054 0.3871
C 1.2271 0.4157 0.8983
H 4.4525 0.1574 -0.2937
O 2.1435 0.0461 -1.2917
C -2.1571 0.1319 -1.0535
H 4.7127 5.0470 -0.2929
C 3.9388 2.0983 0.4239
SMILES: O=C(Cc1c[nH]nn1)[C@H]1C[C@@H]2CCCSCN[C@H]2CS1